**Bond dissociation enthalpies of Nc1cccc(OCF)c1, computed (isolated molecules, 298.15 K, ±2 kJ/mol)**

bond: radicals formed, bond dissociation enthalpy (kJ/mol)
C-N: amino radical ([NH2]) + FCOc1c[c]ccc1, 437
C-O: Nc1c[c]ccc1 + [O]CF, 412
C-O: Nc1cccc([O])c1 + [CH2]F, 306
C-F: [CH2]Oc1cccc(N)c1 + fluorine atom ([F]), 483
N-H: [NH]c1cccc(OCF)c1 + hydrogen atom ([H]), 382
C-H: Nc1[c]ccc(OCF)c1 + hydrogen atom ([H]), 478
C-H: Nc1c[c]cc(OCF)c1 + hydrogen atom ([H]), 471
C-H: Nc1cc[c]c(OCF)c1 + hydrogen atom ([H]), 479
C-H: Nc1cccc(O[CH]F)c1 + hydrogen atom ([H]), 418
C-H: Nc1[c]c(OCF)ccc1 + hydrogen atom ([H]), 478